Computed bonds broken and formed (isolated molecules, 298.15 K, bond dissociation enthalpies in kcal/mol, ±0.6 kcal/mol):

CS(=O)(=O)CNC(=O)OCCc1ccccc1 + CCl → C + CS(=O)(=O)C(Cl)NC(=O)OCCc1ccccc1: ΔH -1.7 kcal/mol
  broken: H-C in CS(=O)(=O)CNC(=O)OCCc1ccccc1 93.8, C-Cl in CCl 83.6
  formed: H-C in C 104.7, C-Cl in CS(=O)(=O)C(Cl)NC(=O)OCCc1ccccc1 74.4

C=CCOC=CCO + F → C=CCOC=CF + CO: ΔH 19.6 kcal/mol
  broken: C-C in C=CCOC=CCO 99.0, F-H in F 136.3
  formed: C-F in C=CCOC=CF 119.7, C-H in CO 96.0